**Reaction thermochemistry, computed (isolated molecules, 298.15 K, ±0.4 to 0.9 kcal/mol)**

| reaction | type | ΔH (kcal/mol) | Gibbs energy of reaction (kcal/mol) |
| --- | --- | --- | --- |
| COC(C)(O)c1nc(Cl)cs1 ⇌ CC(=O)c1nc(Cl)cs1 + CO | reverse of the addition of methanol to the carbonyl group | 7.8 | -5.9 |
| CC(O)(O)c1nc(Cl)cs1 ⇌ CC(=O)c1nc(Cl)cs1 + O | reverse of the hydration of the carbonyl group | 3.1 | -9.0 |
| CC(C)c1coc(C=O)n1 + [H][H] ⇌ CC(C)c1coc(CO)n1 | reverse of the loss of hydrogen from the alcohol | -19.6 | -11.2 |
| CO + Cc1nc(C(C)C)co1 ⇌ CC(C)c1coc(CO)n1 + C | reverse of the exchange of groups with methane | -3.7 | -1.5 |
| CNS(=O)(=O)c1cccc(OCCl)c1 + Cl ⇌ CNS(=O)(=O)c1cccc(OC)c1 + ClCl | reverse of the chlorination of a saturated carbon | 29.9 | 29.2 |
| CNS(=O)(=O)c1ccc(Cl)c(OC)c1 + Cl ⇌ CNS(=O)(=O)c1cccc(OC)c1 + ClCl | reverse of the chlorination of the aromatic ring | 27.2 | 26.7 |
| COC(=O)CC(S)=C=O + O ⇌ O=C=C(S)CC(=O)O + CO | reverse of the esterification with methanol | 5.1 | 3.8 |
| CCC(S)=C=O + O=CO ⇌ O=C=C(S)CC(=O)O + C | reverse of the exchange of groups with methane | -8.6 | -6.6 |
| Sc1ncc(C2(Cl)CC2)cn1 + Cl ⇌ Sc1ncc(C2CC2)cn1 + ClCl | reverse of the chlorination of a saturated carbon | 27.7 | 27.2 |
| CCCc1cnc(S)nc1 ⇌ Sc1ncc(C2CC2)cn1 + [H][H] | reverse of the opening of the three-membered ring with hydrogen | 36.1 | 28.7 |
| C=O + CC(=O)F ⇌ O=CC(=O)F + C | reverse of the exchange of groups with methane | 2.1 | 3.3 |
| O=C(F)CO ⇌ O=CC(=O)F + [H][H] | reverse of the hydrogenation of the C=O bond | 27.1 | 18.5 |
| FC(F)(F)c1cccc(-c2ccc(Cl)cc2)c1 + Cl ⇌ FC(F)(F)c1cccc(-c2ccccc2)c1 + ClCl | reverse of the chlorination of the aromatic ring | 29.2 | 28.6 |
| Cc1cccc(-c2ccccc2)c1 + FC(F)F ⇌ FC(F)(F)c1cccc(-c2ccccc2)c1 + C | reverse of the exchange of groups with methane | -5.4 | -2.8 |
| CS(=O)(=O)C1(Cl)CCC([SiH3])CC1 + Cl ⇌ CS(=O)(=O)C1CCC([SiH3])CC1 + ClCl | reverse of the chlorination of a saturated carbon | 29.1 | 28.0 |
| CS(=O)(=O)C1CCC([SiH3])CC1Cl + Cl ⇌ CS(=O)(=O)C1CCC([SiH3])CC1 + ClCl | reverse of the chlorination of a saturated carbon | 29.7 | 28.6 |
| CS(=O)(=O)COC(=O)CS(=O)(=O)CCl + Cl ⇌ CS(=O)(=O)COC(=O)CS(C)(=O)=O + ClCl | reverse of the chlorination of a saturated carbon | 22.8 | 22.0 |
| CS(=O)(=O)CC(=O)O + CS(=O)(=O)CO ⇌ CS(=O)(=O)COC(=O)CS(C)(=O)=O + O | reverse of the hydrolysis of the C(=O)-O bond | -2.7 | 0.0 |
| O=[N+]([O-])CNS(=O)(=O)CCl + Br ⇌ O=[N+]([O-])CNS(=O)(=O)CBr + Cl | reverse of the exchange of bromine for chlorine | -2.5 | -2.4 |
| NCNS(=O)(=O)CBr + 2 O ⇌ O=[N+]([O-])CNS(=O)(=O)CBr + 3 [H][H] | reverse of the reduction of the nitro group with hydrogen | 106.5 | 103.8 |
| COc1ccc(CCC(Br)C(F)(F)Cl)cc1 + Cl ⇌ COc1ccc(CCC(Br)C(F)F)cc1 + ClCl | reverse of the chlorination of a saturated carbon | 28.7 | 27.6 |
| COc1ccc(CC(Cl)C(Br)C(F)F)cc1 + Cl ⇌ COc1ccc(CCC(Br)C(F)F)cc1 + ClCl | reverse of the chlorination of a saturated carbon | 27.5 | 26.9 |
| CC(C)C1CC(=O)N(N)C1Cl + Cl ⇌ CC(C)C1CC(=O)N(N)C1 + ClCl | reverse of the chlorination of a saturated carbon | 33.3 | 32.6 |
| CC(C)C1CN(N)C(=O)C1Cl + Cl ⇌ CC(C)C1CC(=O)N(N)C1 + ClCl | reverse of the chlorination of a saturated carbon | 27.0 | 26.6 |